## Acidities of Fc1ccc2ccc(S)cc2n1, calculated (gas phase, 298.15 K, ±0.02 eV)

ion formed	atom	deprotonation enthalpy (eV)
Fc1ccc2ccc([S-])cc2n1	S	14.337